**Computed conformers of O=C(c1nsnc1C#Cc1ccn[nH]1)[C@H](c1nonc1F)C(F)F (isolated molecules, atoms numbered as in the SMILES, hydrogens last, from a machine-learned potential, ±0.004 eV)**

conformer: shape, relative energy (eV)
1: O1-C2-C3-N4 178°; O1-C2-C15-C16 113°; C2-C15-C16-N17 -46°; C2-C15-C22-F23 175°, 0.000
2: O1-C2-C3-N4 178°; O1-C2-C15-C16 111°; C2-C15-C16-N17 -42°; C2-C15-C22-F23 -69°, 0.026
3: O1-C2-C3-N4 -175°; O1-C2-C15-C16 11°; C2-C15-C16-N17 120°; C2-C15-C22-F23 59°, 0.041
4: O1-C2-C3-N4 174°; O1-C2-C15-C16 87°; C2-C15-C16-N17 108°; C2-C15-C22-F23 176°, 0.065
5: O1-C2-C3-N4 -173°; O1-C2-C15-C16 44°; C2-C15-C16-N17 -97°; C2-C15-C22-F23 -54°, 0.093